# Geometry, calculated (gas phase, Å, at the energy minimum)

## C#CCCOC(=O)/C=C\c1ccc(N)cc1, C13H13NO2

Rotational constants (GHz): 1.316, 0.189, 0.168

29
C#CCCOC(=O)/C=C\c1ccc(N)cc1 C13H13NO2
C 3.50 -2.44 -4.86
C 2.69 -1.72 -4.34
C 1.75 -0.82 -3.68
C 2.50 0.23 -2.86
O 1.58 1.18 -2.30
C 0.96 0.78 -1.16
O 1.16 -0.30 -0.66
C 0.08 1.86 -0.70
C -0.77 1.92 0.35
C -1.17 1.02 1.43
C -0.67 -0.26 1.67
C -1.14 -1.02 2.73
C -2.13 -0.53 3.59
N -2.56 -1.27 4.68
C -2.63 0.76 3.36
C -2.16 1.51 2.30
H 4.20 -3.09 -5.33
H 1.13 -0.31 -4.42
H 1.09 -1.38 -3.02
H 3.07 -0.24 -2.07
H 3.15 0.82 -3.50
H 0.13 2.74 -1.33
H -1.29 2.87 0.41
H 0.10 -0.67 1.03
H -0.73 -2.01 2.91
H -3.47 -1.04 5.03
H -2.42 -2.26 4.60
H -3.39 1.16 4.01
H -2.56 2.50 2.13

## C#CCCOC(=O)/C=C/c1ccccc1, C13H12O2

Rotational constants (GHz): 2.743, 0.178, 0.171

27
C#CCCOC(=O)/C=C/c1ccccc1 C13H12O2
C -2.28 0.09 -6.34
C -2.06 -0.11 -5.17
C -1.75 -0.34 -3.77
C -0.25 -0.49 -3.57
O 0.05 -0.83 -2.21
C 0.07 0.21 -1.35
O -0.14 1.35 -1.68
C 0.38 -0.26 0.02
C 0.44 0.63 1.02
C 0.72 0.34 2.42
C 1.08 -0.94 2.88
C 1.33 -1.16 4.22
C 1.22 -0.12 5.14
C 0.87 1.15 4.70
C 0.63 1.38 3.35
H -2.48 0.27 -7.37
H -2.25 -1.25 -3.42
H -2.11 0.49 -3.16
H 0.14 -1.32 -4.16
H 0.26 0.43 -3.84
H 0.53 -1.32 0.15
H 0.25 1.67 0.77
H 1.17 -1.76 2.18
H 1.60 -2.15 4.56
H 1.42 -0.30 6.19
H 0.79 1.97 5.41
H 0.36 2.37 3.01

## C#CCCOC(=O)/C=C\c1ccccc1, C13H12O2

Rotational constants (GHz): 1.637, 0.225, 0.203

27
C#CCCOC(=O)/C=C\c1ccccc1 C13H12O2
C -3.11 -3.93 3.53
C -2.23 -3.19 3.19
C -1.14 -2.32 2.73
C -0.39 -2.97 1.58
O 0.74 -2.17 1.20
C 0.46 -1.12 0.39
O -0.66 -0.87 0.01
C 1.71 -0.40 0.11
C 1.95 0.73 -0.60
C 1.13 1.68 -1.35
C -0.23 1.57 -1.63
C -0.88 2.55 -2.38
C -0.19 3.66 -2.85
C 1.17 3.79 -2.58
C 1.82 2.81 -1.84
H -3.89 -4.57 3.84
H -0.44 -2.14 3.56
H -1.54 -1.36 2.41
H 0.03 -3.92 1.87
H -1.05 -3.10 0.72
H 2.57 -0.86 0.56
H 2.99 1.01 -0.60
H -0.78 0.71 -1.27
H -1.94 2.44 -2.58
H -0.70 4.42 -3.42
H 1.72 4.64 -2.95
H 2.88 2.91 -1.64

## C#CCCOC(=O)/C=C/c1cccs1, C11H10O2S

Rotational constants (GHz): 1.556, 0.224, 0.208

24
C#CCCOC(=O)/C=C/c1cccs1 C11H10O2S
C -2.53 -2.91 3.02
C -2.61 -2.87 1.82
C -2.70 -2.84 0.36
C -1.36 -3.10 -0.31
O -0.39 -2.10 0.03
C -0.48 -0.95 -0.67
O -1.31 -0.76 -1.53
C 0.55 0.00 -0.23
C 0.64 1.20 -0.84
C 1.59 2.24 -0.53
C 1.68 3.46 -1.16
C 2.72 4.27 -0.65
C 3.41 3.66 0.36
S 2.80 2.10 0.69
H -2.45 -2.94 4.08
H -3.08 -1.87 0.03
H -3.40 -3.59 0.02
H -0.93 -4.04 0.04
H -1.48 -3.13 -1.39
H 1.21 -0.30 0.57
H -0.07 1.41 -1.63
H 1.02 3.75 -1.96
H 2.95 5.26 -1.01
H 4.24 4.04 0.92

## C#CCOC(=O)/C=C/C#N, C7H5NO2

Rotational constants (GHz): 4.718, 0.483, 0.439

15
C#CCOC(=O)/C=C/C#N C7H5NO2
C 3.16 -0.87 2.56
C 2.50 -0.21 1.80
C 1.72 0.61 0.88
O 0.58 -0.16 0.46
C -0.23 0.49 -0.39
O -0.04 1.61 -0.79
C -1.38 -0.37 -0.77
C -2.30 0.11 -1.61
C -3.43 -0.65 -2.02
N -4.36 -1.26 -2.35
H 3.74 -1.45 3.23
H 2.31 0.88 0.00
H 1.38 1.53 1.35
H -1.45 -1.36 -0.34
H -2.19 1.11 -2.02

## C#CCOC(=O)/C=C\C#N, C7H5NO2

Rotational constants (GHz): 5.563, 0.551, 0.503

15
C#CCOC(=O)/C=C\C#N C7H5NO2
C -1.60 -0.23 3.82
C -1.52 -0.17 2.62
C -1.46 -0.10 1.17
O -0.08 -0.03 0.78
C 0.11 0.03 -0.55
O -0.78 0.04 -1.36
C 1.56 0.10 -0.85
C 2.04 0.16 -2.10
C 1.25 0.18 -3.30
N 0.72 0.20 -4.33
H -1.67 -0.27 4.88
H -1.92 -0.98 0.71
H -1.98 0.78 0.79
H 2.23 0.08 -0.02
H 3.11 0.20 -2.26